Conformers of CC(C)(CBr)c1ccnn1C(=O)O[C@H]1CC[C@@H]2CNC[C@@H]2C1 (calculated, isolated molecules, atoms numbered as in the SMILES, hydrogens last, ±0.4 kJ/mol):

conformer: shape, relative energy (kJ/mol)
- 1: C1-C2-C4-Br5 58°; C1-C2-C6-C7 -125°; N9-N10-C11-O12 -158°; N10-C11-O13-C14 -174°; C11-O13-C14-C15 79°; O13 on C14 axial; C18 on C17 axial; C20 on C21 equatorial, 0.00
- 2: C1-C2-C4-Br5 57°; C1-C2-C6-C7 -122°; N9-N10-C11-O12 -168°; N10-C11-O13-C14 -178°; C11-O13-C14-C15 82°; O13 on C14 equatorial; C18 on C17 equatorial; C20 on C21 axial, 4.00
- 3: C1-C2-C4-Br5 -172°; C1-C2-C6-C7 -111°; N9-N10-C11-O12 166°; N10-C11-O13-C14 -179°; C11-O13-C14-C15 73°, 7.50
- 4: C1-C2-C4-Br5 57°; C1-C2-C6-C7 -123°; N9-N10-C11-O12 -164°; N10-C11-O13-C14 -174°; C11-O13-C14-C15 77°, 9.97
- 5: C1-C2-C4-Br5 -175°; C1-C2-C6-C7 -116°; N9-N10-C11-O12 180°; N10-C11-O13-C14 -178°; C11-O13-C14-C15 -62°; O13 on C14 equatorial; C18 on C17 equatorial; C20 on C21 axial, 12.27